Deprotonation enthalpies, computed (gas phase, 298.15 K, machine-learned potential, ±0.5 kcal/mol):

CN(C)c1ccc[nH]1:

ion formed: atom; deprotonation enthalpy (kcal/mol)
CN(C)c1ccc[n-]1: N; 355.9

COc1ccc(C)[nH]1:

COc1ccc(C)[n-]1: N; 355.3

CSc1ccc(C)[nH]1:

CSc1ccc(C)[n-]1: N; 352.6

CSc1ccc(O)[nH]1:

CSc1ccc(O)[n-]1: N; 345.7

Cc1ccc(Br)[nH]1:

Cc1ccc(Br)[n-]1: N; 347.0

Cc1ccc(Cl)[nH]1:

Cc1ccc(Cl)[n-]1: N; 347.9

Fc1ccc(Cl)[nH]1:

Fc1ccc(Cl)[n-]1: N; 337.1

N#CCc1ccc[nH]1:

N#CCc1ccc[n-]1: N; 347.3
N#C[CH-]c1ccc[nH]1: C; 355.3

N#Cc1ccc(N)[nH]1:

N#Cc1ccc(N)[n-]1: N; 337.6
N#Cc1ccc([NH-])[nH]1: N; 350.4

N#Cc1ccc(O)[nH]1:

N#Cc1ccc([O-])[nH]1: O; 329.6
N#Cc1ccc(O)[n-]1: N; 332.5

NCc1ccc(N)[nH]1:

NCc1ccc(N)[n-]1: N; 354.0
[NH-]c1ccc(CN)[nH]1: N; 368.4
[NH-]Cc1ccc(N)[nH]1: N; 387.5